## Conformers, computed (gas phase, atoms numbered as in the SMILES, hydrogens last, machine-learned potential, ±0.4 kJ/mol)

### CN(C)[C@H]1CCCCC[C@H]2NCC[C@H]21

conformer	shape	energy above the lowest (kJ/mol)
1	C1-N2-C4-C5 68°	0.00
2	C1-N2-C4-C5 68°	1.13
3	C1-N2-C4-C5 167°	3.21
4	C1-N2-C4-C5 -76°	3.27
5	C1-N2-C4-C5 94°	8.66

### CN(C)[C@H]1CCCCC[C@H]2NCC[C@@H]21

conformer	shape	energy above the lowest (kJ/mol)
1	C1-N2-C4-C5 -55°	0.00
2	C1-N2-C4-C5 72°	4.60
3	C1-N2-C4-C5 -177°	7.22
4	C1-N2-C4-C5 -75°	11.96
5	C1-N2-C4-C5 75°	15.04

### CN(C)[C@H]1CCCCC[C@@H]2NCC[C@@H]12

conformer	shape	energy above the lowest (kJ/mol)
1	C1-N2-C4-C5 67°	0.00
2	C1-N2-C4-C5 57°	6.70
3	C1-N2-C4-C5 179°	9.35
4	C1-N2-C4-C5 49°	9.96
5	C1-N2-C4-C5 168°	17.10

### CCN(C(C)=O)[C@H](O)[C@@](F)([C@@H]1CCCNC1)n1cnnn1

conformer	shape	energy above the lowest (kJ/mol)
1	C1-C2-N3-C4 -93°; C2-N3-C4-C5 -6°; C2-N3-C7-O8 -120°; N3-C7-O8-H31 -60°; N3-C7-C9-F10 99°; C9 on C11 equatorial; hydrogen bond O8-H···O6 2.00 Å	0.00
2	C1-C2-N3-C4 -87°; C2-N3-C4-C5 -14°; C2-N3-C7-O8 -126°; N3-C7-O8-H31 -46°; N3-C7-C9-F10 54°; C9 on C11 equatorial; hydrogen bond O8-H···O6 1.79 Å	6.92
3	C1-C2-N3-C4 116°; C2-N3-C4-C5 -18°; C2-N3-C7-O8 -102°; N3-C7-O8-H31 -64°; N3-C7-C9-F10 101°; C9 on C11 equatorial; hydrogen bond O8-H···O6 2.11 Å	15.25
4	C1-C2-N3-C4 -91°; C2-N3-C4-C5 5°; C2-N3-C7-O8 43°; N3-C7-O8-H31 -87°; N3-C7-C9-F10 177°; C9 on C11 equatorial; hydrogen bond O8-H···N21 1.98 Å	16.06
5	C1-C2-N3-C4 -89°; C2-N3-C4-C5 -11°; C2-N3-C7-O8 -133°; N3-C7-O8-H31 -44°; N3-C7-C9-F10 56°; C9 on C11 equatorial; hydrogen bond O8-H···O6 1.77 Å	20.19

### C=C[C@]1(NCc2csnn2)CC[C@@H]2CCC[C@H]2C1

conformer	shape	energy above the lowest (kJ/mol)
1	C1-C2-C3-N4 -105°; C2-C3-N4-C5 58°; C3-N4-C5-C6 177°; N4-C5-C6-C7 -23°; C2 on C3 axial; N4 on C3 equatorial; C14 on C13 equatorial; C16 on C17 equatorial	0.00
2	C1-C2-C3-N4 -111°; C2-C3-N4-C5 61°; C3-N4-C5-C6 -98°; N4-C5-C6-C7 -22°; C2 on C3 axial; N4 on C3 equatorial; C14 on C13 equatorial; C16 on C17 equatorial	3.64
3	C1-C2-C3-N4 14°; C2-C3-N4-C5 64°; C3-N4-C5-C6 97°; N4-C5-C6-C7 30°; C2 on C3 axial; N4 on C3 equatorial; C14 on C13 equatorial; C16 on C17 equatorial	4.64
4	C1-C2-C3-N4 -116°; C2-C3-N4-C5 76°; C3-N4-C5-C6 -79°; N4-C5-C6-C7 -48°; C2 on C3 axial; N4 on C3 equatorial; C14 on C13 equatorial; C16 on C17 equatorial	5.21
5	C1-C2-C3-N4 24°; C2-C3-N4-C5 73°; C3-N4-C5-C6 -177°; N4-C5-C6-C7 74°; C2 on C3 axial; N4 on C3 equatorial; C14 on C13 equatorial; C16 on C17 equatorial	5.69

### C=C[C@]1(NCc2csnn2)CC[C@@H]2CCC[C@@H]2C1

conformer	shape	energy above the lowest (kJ/mol)
1	C1-C2-C3-N4 -115°; C2-C3-N4-C5 60°; C3-N4-C5-C6 97°; N4-C5-C6-C7 35°	0.00
2	C1-C2-C3-N4 109°; C2-C3-N4-C5 -71°; C3-N4-C5-C6 178°; N4-C5-C6-C7 -70°; C2 on C3 axial; N4 on C3 equatorial; C14 on C13 equatorial; C16 on C17 axial	0.95
3	C1-C2-C3-N4 -126°; C2-C3-N4-C5 71°; C3-N4-C5-C6 -171°; N4-C5-C6-C7 22°	1.16
4	C1-C2-C3-N4 -18°; C2-C3-N4-C5 -64°; C3-N4-C5-C6 -177°; N4-C5-C6-C7 21°	1.40
5	C1-C2-C3-N4 -29°; C2-C3-N4-C5 -70°; C3-N4-C5-C6 167°; N4-C5-C6-C7 -18°; C2 on C3 axial; N4 on C3 equatorial; C14 on C13 equatorial; C16 on C17 axial	1.76